A relaxed molecule, calculated positions (Å). Atoms in the order of the SMILES, hydrogens last

{"atoms": ["O", "C", "N", "S", "N", "C", "C", "C", "C", "C", "C", "C", "H", "H", "H", "H", "H", "H", "H", "H", "H", "H"],
 "positions": [[1.946, 1.279, -1.614], [1.362, 0.26, -1.939], [0.937, 0.1, -3.255], [0.23, -1.262, -3.923], [1.094, -0.775, -1.105], [1.297, -0.627, 0.327], [0.084, -0.096, 1.047], [-0.297, 1.239, 0.889], [-1.429, 1.723, 1.53], [-2.191, 0.883, 2.338], [-1.817, -0.444, 2.502], [-0.683, -0.93, 1.856], [1.247, 0.838, -3.864], [1.327, -2.004, -4.167], [0.45, -1.475, -1.431], [2.141, 0.047, 0.452], [1.572, -1.6, 0.732], [0.302, 1.887, 0.262], [-1.716, 2.759, 1.405], [-3.07, 1.264, 2.839], [-2.402, -1.101, 3.13], [-0.389, -1.964, 1.988]]}

Bonds of each atom but hydrogen, with their lengths:
O1: C2 1.219
C2: O1 1.219, N3 1.392, N5 1.356
N3: C2 1.392, S4 1.674, H13 1.006
S4: N3 1.674, H14 1.347
N5: C2 1.356, C6 1.454, H15 1.005
C6: N5 1.454, C7 1.507, H16 1.087, H17 1.089
C7: C6 1.507, C8 1.397, C12 1.392
C8: C7 1.397, C9 1.388, H18 1.083
C9: C8 1.388, C10 1.393, H19 1.082
C10: C9 1.393, C11 1.388, H20 1.081
C11: C10 1.388, C12 1.393, H21 1.081
C12: C7 1.392, C11 1.393, H22 1.083

Double bond: O1=C2
Aromatic bonds: C7:C8, C7:C12, C8:C9, C9:C10, C10:C11, C11:C12

SMILES: O=C(NS)NCc1ccccc1